## Isomers, calculated (isolated molecules, 298.15 K, from a machine-learned potential, ±0.4 kcal/mol)

### C11H15BBrF2N5O4

isomer	ΔH relative to the lowest isomer listed (kcal/mol)
NCOB(O)[C@H]1[C@H](Br)[C@H](F)OC[C@H]1NC(=O)Nc1ncncc1F	0.0
NCOB(O)[C@H]1[C@H](Br)[C@@H](F)OC[C@H]1NC(=O)Nc1ncncc1F	1.8
NCOB(O)[C@H]1[C@@H](Br)[C@H](F)OC[C@H]1NC(=O)Nc1ncncc1F	8.8
NCOB(O)[C@H]1[C@H](Br)[C@H](F)OC[C@@H]1NC(=O)Nc1ncncc1F	12.4

### C17H34N2O

isomer	ΔH relative to the lowest isomer listed (kcal/mol)
CNCC[C@H]1CCCC[C@H](CO[C@@H]2CCCCN2)CC1	0.0
CNCC[C@H]1CCCC[C@@H](CO[C@@H]2CCCCN2)CC1	1.8
CNCC[C@H]1CCCC[C@@H](CO[C@H]2CCCCN2)CC1	2.8
CNCC[C@H]1CCCC[C@H](CO[C@H]2CCCCN2)CC1	3.0

### C8H13NO2

isomer	ΔH relative to the lowest isomer listed (kcal/mol)
C=C(C)/C=C/OCNC(C)=O	0.0
C=C[C@H](O)/C=C\C(=O)N(C)C	10.4
C#CC/N=C(\CCCO)OC	41.1

### C9H13NO3

isomer	ΔH relative to the lowest isomer listed (kcal/mol)
CC(=O)[C@H]1C(=O)NC(=O)[C@@H]1C(C)C	0.0
CC(=O)N[C@H]1C[C@H](C=O)CCC1=O	17.1
CC(=O)OC[C@H](CCC#N)C(C)=O	24.0
C=C(C)[C@H]1C(=O)NC(=O)[C@@H]1COC	28.0
NCC(O)(O)COc1ccccc1	32.4
COCC(O)(O)c1ccc(N)cc1	33.1
COC(=O)CC(=O)/N=C/C1CCC1	51.9
CC(=O)C[C@H]1C=CCC[C@@H]1[N+](=O)[O-]	92.4